Conformers (calculated, isolated molecules, atoms numbered as in the SMILES, hydrogens last, ±0.004 eV):

O[C@@H](CCCl)[C@H](O)c1ccncc1:

conformer: shape | ΔE (eV)
1: H14-O1-C2-C3 49°; O1-C2-C3-C4 -83°; C2-C3-C4-Cl5 62°; O1-C2-C6-O7 -62°; C2-C6-O7-H21 50°; hydrogen bond O7-H···O1 2.24 Å | 0.000
2: H14-O1-C2-C3 -180°; O1-C2-C3-C4 -63°; C2-C3-C4-Cl5 -68°; O1-C2-C6-O7 55°; C2-C6-O7-H21 -174° | 0.018
3: H14-O1-C2-C3 -59°; O1-C2-C3-C4 -64°; C2-C3-C4-Cl5 -69°; O1-C2-C6-O7 55°; C2-C6-O7-H21 -32°; hydrogen bond O7-H···O1 2.19 Å | 0.064
4: H14-O1-C2-C3 166°; O1-C2-C3-C4 -62°; C2-C3-C4-Cl5 -179°; O1-C2-C6-O7 -57°; C2-C6-O7-H21 42°; hydrogen bond O7-H···O1 2.26 Å | 0.075
5: H14-O1-C2-C3 -178°; O1-C2-C3-C4 177°; C2-C3-C4-Cl5 57°; O1-C2-C6-O7 53°; C2-C6-O7-H21 -174° | 0.086

O[C@H](CCF)[C@@H](O)C(F)(F)F:

1: H12-O1-C2-C3 95°; O1-C2-C3-C4 -52°; C2-C3-C4-F5 -73°; O1-C2-C6-O7 54°; C2-C6-O7-H19 65°; hydrogen bond O1-H···O7 2.21 Å | 0.000
2: H12-O1-C2-C3 -51°; O1-C2-C3-C4 76°; C2-C3-C4-F5 -58°; O1-C2-C6-O7 -50°; C2-C6-O7-H19 42°; hydrogen bond O7-H···O1 2.09 Å | 0.033
3: H12-O1-C2-C3 -47°; O1-C2-C3-C4 73°; C2-C3-C4-F5 -60°; O1-C2-C6-O7 -178°; C2-C6-O7-H19 175° | 0.039
4: H12-O1-C2-C3 24°; O1-C2-C3-C4 -64°; C2-C3-C4-F5 60°; O1-C2-C6-O7 56°; C2-C6-O7-H19 -57° | 0.042
5: H12-O1-C2-C3 -76°; O1-C2-C3-C4 45°; C2-C3-C4-F5 47°; O1-C2-C6-O7 58°; C2-C6-O7-H19 -52° | 0.044

O[C@@H](CCF)[C@@H](O)C(F)(F)F:

1: H12-O1-C2-C3 168°; O1-C2-C3-C4 -60°; C2-C3-C4-F5 -177°; O1-C2-C6-O7 -44°; C2-C6-O7-H19 33°; hydrogen bond O7-H···O1 2.13 Å | 0.000
2: H12-O1-C2-C3 170°; O1-C2-C3-C4 -158°; C2-C3-C4-F5 -64°; O1-C2-C6-O7 -45°; C2-C6-O7-H19 34°; hydrogen bond O7-H···O1 2.12 Å | 0.002
3: H12-O1-C2-C3 -175°; O1-C2-C3-C4 55°; C2-C3-C4-F5 70°; O1-C2-C6-O7 55°; C2-C6-O7-H19 -171°; hydrogen bond O1-H···O7 2.15 Å | 0.011
4: H12-O1-C2-C3 -44°; O1-C2-C3-C4 72°; C2-C3-C4-F5 -54°; O1-C2-C6-O7 51°; C2-C6-O7-H19 -36°; hydrogen bond O7-H···O1 2.09 Å | 0.020
5: H12-O1-C2-C3 -79°; O1-C2-C3-C4 -61°; C2-C3-C4-F5 -66°; O1-C2-C6-O7 -54°; C2-C6-O7-H19 179°; hydrogen bond O1-H···O7 2.25 Å | 0.039

O[C@H](CCF)[C@H](O)C1CC1:

1: H11-O1-C2-C3 77°; O1-C2-C3-C4 63°; C2-C3-C4-F5 66°; O1-C2-C6-O7 59°; C2-C6-O7-H18 -160°; hydrogen bond O1-H···O7 2.23 Å | 0.000
2: H11-O1-C2-C3 -50°; O1-C2-C3-C4 73°; C2-C3-C4-F5 -59°; O1-C2-C6-O7 -52°; C2-C6-O7-H18 42°; hydrogen bond O7-H···O1 2.10 Å | 0.015
3: H11-O1-C2-C3 171°; O1-C2-C3-C4 -62°; C2-C3-C4-F5 -75°; O1-C2-C6-O7 -58°; C2-C6-O7-H18 159°; hydrogen bond O1-H···O7 2.18 Å | 0.038
4: H11-O1-C2-C3 76°; O1-C2-C3-C4 59°; C2-C3-C4-F5 178°; O1-C2-C6-O7 57°; C2-C6-O7-H18 -160°; hydrogen bond O1-H···O7 2.21 Å | 0.040
5: H11-O1-C2-C3 171°; O1-C2-C3-C4 60°; C2-C3-C4-F5 66°; O1-C2-C6-O7 -56°; C2-C6-O7-H18 160°; hydrogen bond O1-H···O7 2.18 Å | 0.052